# Bonds broken and formed, computed (gas phase, 298.15 K, bond dissociation enthalpies in kcal/mol, ±0.6 kcal/mol)

O=C(NC[N+](=O)[O-])c1cccc(Cl)c1 + N (ammonia) -> Nc1cccc(Cl)c1 + O=CNC[N+](=O)[O-]
Broken: C-C in O=C(NC[N+](=O)[O-])c1cccc(Cl)c1 103.3, N-H in N (ammonia) 107.2
Formed: C-N in Nc1cccc(Cl)c1 104.5, C-H in O=CNC[N+](=O)[O-] 96.0
ΔH = 210.5 - 200.5 = 10.0 kcal/mol